## Bond strengths of COC(O)C(C)=O (computed, isolated molecules, 298.15 K, some bonds left out, from a machine-learned potential, ±0.4 kcal/mol)

bond: radicals formed | bond dissociation enthalpy (kcal/mol)
- C-O: methoxy radical, C[O] + CC(=O)[CH]O | 73.2
- C-O: CO[CH]C(C)=O + hydroxyl radical, [OH] | 88.4
- C-C: CO[CH]O + acetyl radical, C[C]=O | 81.6
- C-C: COC(O)[C]=O + methyl radical, [CH3] | 89.3
- C-H: [CH2]OC(O)C(C)=O + hydrogen atom, [H] | 97.6
- C-H: CO[C](O)C(C)=O + hydrogen atom, [H] | 78.8
- C-H: [CH2]C(=O)C(O)OC + hydrogen atom, [H] | 96.2